A relaxed molecule: calculated positions (Å); atoms in no particular order

H1: at (1.699, 1.909, 0.781)
C2: at (-1.445, -1.161, 2.038)
H3: at (-0.910, -1.217, -1.932)
C4: at (1.920, 0.925, 1.191)
H5: at (-1.758, 0.291, -1.715)
H6: at (2.576, 0.382, 0.512)
H7: at (-1.515, -0.286, 2.685)
C8: at (-0.789, -0.137, -1.961)
O9: at (0.730, 0.194, 1.465)
H10: at (1.232, -0.109, -1.219)
C11: at (-0.108, -0.129, 0.443)
N12: at (-1.171, -0.780, 0.660)
C13: at (-0.404, 0.274, -3.310)
H14: at (-2.385, -1.704, 2.071)
N15: at (-0.068, 0.610, -4.364)
H16: at (0.369, 1.391, -0.979)
C17: at (0.260, 0.306, -0.947)
H18: at (2.418, 1.041, 2.147)
H19: at (-0.653, -1.797, 2.436)

SMILES: C/N=C(/CCC#N)OC